## Heats of reaction (calculated, gas phase, 298.15 K, ±0.6 kcal/mol)

{"reaction": "CC(=O)OCC(=O)OC(C)=O + C = CC + CC(=O)OC(=O)COC=O", "reaction_enthalpy_kcal_per_mol": 10.7, "delta_g_kcal_per_mol": 10.5, "log10_k": -7.7}
{"reaction": "CNCOc1cc(C(F)(F)F)c[nH]1 + ClCl = CNCOc1[nH]cc(C(F)(F)F)c1Cl + Cl", "reaction_enthalpy_kcal_per_mol": -24.7, "delta_g_kcal_per_mol": -23.8, "log10_k": 17.5}
{"reaction": "C=COC(C#CC)C=C + Br = C=COC(C#CC)C(C)Br", "reaction_enthalpy_kcal_per_mol": -20.0, "delta_g_kcal_per_mol": -9.1, "log10_k": 6.7}
{"reaction": "C#CCC(N)(O)CC(C)=O = C#CC=C(N)CC(C)=O + O", "reaction_enthalpy_kcal_per_mol": 7.4, "delta_g_kcal_per_mol": -4.2, "log10_k": 3.1}
{"reaction": "COC(CCC(=O)O)OC + C = CCC(=O)O + COC(C)OC", "reaction_enthalpy_kcal_per_mol": 2.3, "delta_g_kcal_per_mol": -0.1, "log10_k": 0.1}
{"reaction": "CC(C)(CCN)C(F)(F)F + C = CC(C)C(F)(F)F + CCCN", "reaction_enthalpy_kcal_per_mol": 2.9, "delta_g_kcal_per_mol": 0.3, "log10_k": -0.2}
{"reaction": "C=C[SiH2]CC#CC + [H][H] = C=C[SiH2]CC=CC", "reaction_enthalpy_kcal_per_mol": -37.8, "delta_g_kcal_per_mol": -28.2, "log10_k": 20.7}